Computed positions (pm), relaxed molecules. Atoms in no particular order

atom,x (pm),y (pm),z (pm)
H1,42.6,140.3,-165.8
C2,-347.3,208.9,65.6
C3,-233.2,129.7,30.0
N4,-439.6,272.9,94.1
H5,-91.7,-170.7,95.3
C6,-29.9,101.8,-95.5
H7,-288.3,-34.1,157.4
C8,-215.7,3.3,86.6
H9,411.2,-160.0,48.5
C10,-139.9,179.1,-61.1
H11,322.9,-244.4,-68.9
C12,-11.8,-25.0,-40.4
H13,-153.8,277.3,-104.1
H14,83.1,-213.2,-73.7
H15,147.0,45.9,125.6
H16,140.5,-84.8,-178.1
C17,227.5,-84.7,15.6
C18,108.5,-107.0,-76.2
N19,234.2,-5.0,114.8
N20,338.7,-157.5,-21.2
C21,-105.4,-72.9,51.3

Bonds of each atom but hydrogen, with their lengths:
C2: C3 143.4, N4 115.9
C3: C2 143.4, C8 139.6, C10 139.4
N4: C2 115.9
C6: H1 108.1, C10 138.8, C12 139.4
C8: C3 139.6, H7 108.1, C21 138.6
C10: C3 139.4, C6 138.8, H13 108.1
C12: C6 139.4, C18 149.9, C21 139.5
C17: C18 151.9, N19 127.4, N20 137.9
C18: C12 149.9, H14 109.2, H16 109.1, C17 151.9
N19: H15 101.5, C17 127.4
N20: H9 100.6, H11 100.4, C17 137.9
C21: H5 108.1, C8 138.6, C12 139.5

Double bond: C17=N19
Triple bond: C2#N4
Aromatic bonds: C3:C8, C3:C10, C6:C10, C6:C12, C8:C21, C12:C21

SMILES: N#Cc1ccc(CC(=N)N)cc1

Atoms in the order of the SMILES: N4, C2, C3, C8, C21, C12, C18, C17, N19, N20, C6, C10


atom,x (pm),y (pm),z (pm)
H1,196.7,88.7,-174.0
C2,53.7,218.2,215.2
H3,129.0,92.3,-337.8
H4,141.3,260.4,262.3
O5,-160.4,3.5,-78.0
O6,82.1,128.9,106.1
H7,97.7,14.4,283.5
H8,-37.5,-177.8,162.9
H9,-141.7,-12.9,316.9
C10,60.1,-159.5,-324.6
H11,-213.3,105.4,77.0
H12,124.7,-99.8,-14.0
H13,32.3,-234.3,-78.5
C14,-83.0,-68.5,-18.1
C15,108.2,67.2,-234.0
H16,-209.7,-152.1,129.8
C17,-112.0,18.2,216.4
C18,69.3,-76.7,-220.4
C19,27.6,75.4,227.2
H20,-30.4,284.0,198.2
H21,79.9,-125.2,-425.1
C22,-110.9,-106.1,126.3
H23,32.2,-263.2,-311.9
C24,42.0,-125.3,-81.2
H25,28.5,131.8,-197.2
O26,-206.0,113.2,173.1

Bonds of each atom but hydrogen, with their lengths:
C2: H4 108.0, O6 143.8, C19 145.7, H20 108.1
O5: C14 121.5
O6: C2 143.8, C19 143.2
C10: C18 133.4, H21 108.0, H23 108.1
C14: O5 121.5, C22 151.8, C24 151.1
C15: H1 109.1, H3 108.8, C18 149.7, H25 109.0
C17: H9 109.3, C19 151.3, C22 153.5, O26 140.5
C18: C10 133.4, C15 149.7, C24 149.9
C19: C2 145.7, O6 143.2, H7 108.6, C17 151.3
C22: H8 108.9, C14 151.8, H16 109.0, C17 153.5
C24: H12 109.6, H13 109.5, C14 151.1, C18 149.9
O26: H11 96.7, C17 140.5

Double bonds: O5=C14, C10=C18

SMILES: C=C(C)CC(=O)C[C@H](O)[C@@H]1CO1

Atoms in the order of the SMILES: C10, C18, C15, C24, C14, O5, C22, C17, O26, C19, C2, O6


atom,x (pm),y (pm),z (pm)
C1,56.4,-56.8,42.3
H2,11.7,-109.8,-163.8
O3,150.2,65.7,-294.5
C4,116.3,73.9,-164.8
N5,-268.7,-103.1,-64.8
C6,90.7,-61.9,-105.6
C7,-77.1,13.4,70.6
C8,-186.7,-50.5,-2.6
F9,-222.9,77.3,244.5
H10,134.0,-3.3,96.6
H11,180.3,-122.0,-121.5
F12,-11.6,77.8,286.1
H13,51.6,-158.4,81.2
C14,-108.3,14.5,219.3
O15,108.2,178.6,-105.8
H16,164.3,156.0,-325.4
H17,-70.7,117.6,39.3
F18,-117.7,-109.0,269.0

Bonds of each atom but hydrogen, with their lengths:
C1: C6 151.9, C7 153.5, H10 108.8, H13 108.9
O3: C4 134.3, H16 96.5
C4: O3 134.3, C6 150.3, O15 120.5
N5: C8 115.6
C6: C1 151.9, H2 109.2, C4 150.3, H11 109.1
C7: C1 153.5, C8 146.5, C14 151.9, H17 109.0
C8: N5 115.6, C7 146.5
F9: C14 133.1
F12: C14 133.5
C14: C7 151.9, F9 133.1, F12 133.5, F18 133.5
O15: C4 120.5
F18: C14 133.5

Double bond: C4=O15
Triple bond: N5#C8

SMILES: N#C[C@H](CCC(=O)O)C(F)(F)F

Atoms in the order of the SMILES: N5, C8, C7, C1, C6, C4, O15, O3, C14, F12, F18, F9


atom,x (pm),y (pm),z (pm)
H1,323.1,-4.6,194.4
H2,13.6,18.3,-398.8
H3,-65.9,159.5,-408.8
H4,-4.9,247.9,302.9
C5,216.9,15.0,198.8
C6,170.2,132.8,255.2
N7,8.4,111.5,-359.6
C8,-149.6,30.4,-180.1
H9,-169.1,36.6,-73.1
O10,-104.7,-139.5,104.8
S11,6.5,-223.3,-128.7
C12,128.7,-79.4,146.2
H13,239.6,205.2,295.1
H14,8.7,-313.0,90.1
C15,33.0,156.6,259.3
H16,-162.6,80.2,210.5
C17,-65.6,-254.8,34.9
H18,-28.3,205.5,-178.2
C19,-55.8,63.8,207.7
H20,-235.1,72.4,-233.5
S21,-151.9,-144.8,-229.1
H22,168.2,-169.2,101.3
H23,62.7,56.5,-166.9
C24,-8.0,-54.6,151.3
C25,-21.5,104.0,-217.6
H26,-156.5,-312.9,22.0

Bonds of each atom but hydrogen, with their lengths:
C5: H1 108.1, C6 138.7, C12 139.5
C6: C5 138.7, H13 107.9, C15 139.3
N7: H2 101.2, H3 101.2, C25 145.3
C8: H9 108.9, H20 109.2, S21 181.9, C25 152.4
O10: C17 140.4, C24 136.8
S11: C17 181.5, S21 203.3
C12: C5 139.5, H22 107.9, C24 139.0
C15: H4 108.0, C6 139.3, C19 138.4
C17: O10 140.4, S11 181.5, H14 109.3, H26 108.7
C19: C15 138.4, H16 108.1, C24 139.6
S21: C8 181.9, S11 203.3
C24: O10 136.8, C12 139.0, C19 139.6
C25: N7 145.3, C8 152.4, H18 109.1, H23 109.2

Aromatic bonds: C5:C6, C5:C12, C6:C15, C12:C24, C15:C19, C19:C24

SMILES: NCCSSCOc1ccccc1

Atoms in the order of the SMILES: N7, C25, C8, S21, S11, C17, O10, C24, C12, C5, C6, C15, C19


atom,x (pm),y (pm),z (pm)
H1,-151.0,-239.3,153.6
H2,-110.1,208.6,49.5
N3,-132.8,-28.7,175.1
H4,-59.8,80.0,-223.4
H5,402.7,46.5,-124.8
C6,-102.2,-164.7,218.2
H7,4.9,-181.1,216.9
H8,-19.2,244.8,-177.3
H9,-330.8,-73.3,109.6
H10,-302.1,95.1,159.3
H11,-227.1,127.5,-55.5
C12,70.8,6.8,36.3
C13,-81.2,-4.1,42.3
S14,190.4,-7.0,-209.8
O15,212.9,76.8,-323.9
H16,175.2,171.0,-56.6
H17,-311.3,-31.9,280.9
C18,345.9,-45.4,-136.4
C19,-26.7,142.8,-140.7
H20,395.3,-112.4,-206.3
C21,-276.8,-8.5,180.5
O22,151.5,-36.2,114.6
H23,328.8,-93.8,-40.6
H24,-107.0,-85.7,-28.3
H25,-138.5,-178.4,319.9
O26,115.2,-128.5,-224.2
C27,-123.5,127.7,-22.7
C28,107.0,91.3,-86.3

Bonds of each atom but hydrogen, with their lengths:
N3: C6 145.9, C13 144.6, C21 145.5
C6: H1 110.1, N3 145.9, H7 108.4, H25 108.8
C12: C13 152.5, O22 120.4, C28 153.2
C13: N3 144.6, C12 152.5, H24 110.9, C27 152.9
S14: O15 143.3, C18 176.2, O26 143.6, C28 178.5
O15: S14 143.3
C18: H5 108.7, S14 176.2, H20 108.7, H23 108.7
C19: H4 109.0, H8 108.6, C27 153.4, C28 153.3
C21: N3 145.5, H9 110.2, H10 108.7, H17 108.7
O22: C12 120.4
O26: S14 143.6
C27: H2 109.3, H11 108.7, C13 152.9, C19 153.4
C28: C12 153.2, S14 178.5, H16 109.0, C19 153.3

Double bonds: C12=O22, S14=O15, S14=O26

SMILES: CN(C)[C@H]1CC[C@H](S(C)(=O)=O)C1=O

Atoms in the order of the SMILES: C6, N3, C21, C13, C27, C19, C28, S14, C18, O15, O26, C12, O22


atom,x (pm),y (pm),z (pm)
C1,-337.2,105.5,86.4
F2,-430.6,149.6,-2.9
C3,154.9,16.0,-130.0
H4,128.1,56.6,-226.5
H5,-166.2,-178.4,-13.9
C6,-299.2,-35.5,57.6
C7,224.1,-96.1,115.1
F8,-395.5,111.7,209.2
H9,251.6,-139.4,210.2
H10,-368.2,-109.9,95.0
C11,54.9,-11.9,-36.5
H12,14.9,-91.5,159.1
C13,322.9,-66.6,21.3
N14,571.5,-117.5,73.9
H15,-227.5,139.0,-166.7
C16,288.0,-10.6,-101.9
C17,-187.3,-72.4,-5.6
C18,91.2,-69.2,85.8
C19,-123.8,121.7,-142.2
C20,460.4,-94.8,50.6
H21,-50.4,189.7,-183.1
H22,-253.7,175.0,84.5
H23,364.8,10.5,-174.7
C24,-87.3,18.3,-64.8

Bonds of each atom but hydrogen, with their lengths:
C1: F2 136.5, C6 148.8, F8 136.1, H22 108.7
F2: C1 136.5
C3: H4 108.1, C11 139.7, C16 138.6
C6: C1 148.8, H10 108.1, C17 133.7
C7: H9 108.1, C13 139.4, C18 138.7
F8: C1 136.1
C11: C3 139.7, C18 139.9, C24 148.1
C13: C7 139.4, C16 139.8, C20 143.4
N14: C20 115.8
C16: C3 138.6, C13 139.8, H23 107.9
C17: H5 108.4, C6 133.7, C24 147.4
C18: C7 138.7, C11 139.9, H12 108.1
C19: H15 108.0, H21 108.1, C24 134.2
C20: C13 143.4, N14 115.8
C24: C11 148.1, C17 147.4, C19 134.2

Double bonds: C6=C17, C19=C24
Triple bond: N14#C20
Aromatic bonds: C3:C11, C3:C16, C7:C13, C7:C18, C11:C18, C13:C16

SMILES: C=C(/C=C\C(F)F)c1ccc(C#N)cc1

Atoms in the order of the SMILES: C19, C24, C17, C6, C1, F8, F2, C11, C3, C16, C13, C20, N14, C7, C18